Bonds broken and formed, calculated (isolated molecules, 298.15 K, bond dissociation enthalpies in kJ/mol, machine-learned potential, ±1.9 kJ/mol)

C=CC[SiH2]CO + ClCl (chlorine) → C=CC(Cl)[SiH2]CO + Cl (hydrogen chloride); broken C-H in C=CC[SiH2]CO 360.0, Cl-Cl in ClCl (chlorine) 242.0; formed C-Cl in C=CC(Cl)[SiH2]CO 284.2, H-Cl in Cl (hydrogen chloride) 431.1; ΔH 602.0 - 715.3 = -113.3 kJ/mol

CC1C=COC1 + Cl (hydrogen chloride) → ClC1C=COC1 + C (methane); broken C-C in CC1C=COC1 301.0, Cl-H in Cl (hydrogen chloride) 431.1; formed C-Cl in ClC1C=COC1 286.0, C-H in C (methane) 438.0; ΔH 732.1 - 724.0 = 8.1 kJ/mol